Computed positions (Å), a relaxed molecule. Atoms in the order of the SMILES, hydrogens last

## C=C(C)C[C@H](CN)CO

Angles: C1–C2–C3 122°, C1–C2–C4 122°, C3–C2–C4 117°, C2–C4–C5 114°, C4–C5–C6 112°, C4–C5–C8 111°, C6–C5–C8 112°, C5–C6–N7 111°, C5–C8–O9 114°

C5 [C@H]: H17, C6, C8 anticlockwise seen from C4

atom  x (Å)   y (Å)   z (Å)
C1    0.325   -2.366  0.917
C2    -0.404  -1.253  1.033
C3    -1.895  -1.301  1.197
C4    0.232   0.109   1.017
C5    -0.246  1.006   -0.133
C6    -0.134  0.321   -1.493
N7    1.258   -0.047  -1.794
C8    0.493   2.344   -0.117
O9    1.897   2.214   -0.222
H10   -0.133  -3.345  0.935
H11   1.403   -2.321  0.822
H12   -2.254  -2.326  1.264
H13   -2.196  -0.768  2.101
H14   -2.401  -0.817  0.360
H15   1.317   0.012   0.969
H16   0.007   0.623   1.956
H17   -1.306  1.236   0.016
H18   -0.462  1.022   -2.263
H19   -0.806  -0.542  -1.529
H20   1.514   -0.865  -1.255
H21   1.343   -0.310  -2.766
H22   0.296   2.860   0.823
H23   0.102   2.971   -0.928
H24   2.050   1.547   -0.908